Computed vibrations (gas phase, harmonic)

O=C(/C=C(/O)CCl)CB(O)O, C5H8BClO4:

Vibrational wavenumbers, cm⁻¹: 18, 30, 76, 103, 142, 180, 223, 260, 293, 348, 390, 423, 478, 506, 553, 562, 590, 626, 741, 778, 799, 813, 845, 878, 891, 929, 978, 1034, 1098, 1128, 1149, 1190, 1249, 1270, 1293, 1360, 1393, 1435, 1449, 1460, 1461, 1630, 1708, 3019, 3113, 3123, 3180, 3209, 3653, 3688, 3854
Zero-point energy: 3.819 eV
Entropy at 298.15 K (vibrations below 60 cm^-1 counted as 60): 450.9 J/(mol K)
Rotational constants (GHz): 2.539, 0.352, 0.316

O=C(/C=C(\O)CCl)CB(O)O, C5H8BClO4:

Vibrational wavenumbers, cm⁻¹: 26, 38, 68, 92, 126, 182, 236, 248, 303, 373, 382, 434, 476, 538, 580, 618, 684, 757, 767, 774, 803, 827, 881, 929, 931, 959, 980, 1035, 1108, 1120, 1157, 1179, 1215, 1293, 1314, 1377, 1405, 1446, 1463, 1481, 1484, 1633, 1686, 3027, 3104, 3124, 3176, 3230, 3240, 3710, 3851
Zero-point energy: 3.836 eV
Entropy at 298.15 K (vibrations below 60 cm^-1 counted as 60): 449.7 J/(mol K)
Rotational constants (GHz): 2.957, 0.331, 0.311

Cc1cccc(/C(=C\C(=O)O/C=C\[Si](C)(C)C)C(N)=O)c1C(F)F, C17H21F2NO3Si:

Vibrational wavenumbers, cm⁻¹: 8, 16, 24, 34, 39, 46, 50, 64, 80, 91, 106, 116, 140, 147, 151, 164, 168, 170, 186, 206, 209, 215, 221, 231, 237, 258, 280, 308, 318, 342, 369, 392, 403, 426, 502, 525, 532, 552, 571, 588, 617, 620, 632, 653, 679, 697, 705, 710, 727, 735, 755, 766, 773, 781, 787, 795, 803, 837, 866, 867, 878, 911, 927, 950, 975, 977, 999, 1024, 1036, 1056, 1065, 1078, 1102, 1112, 1123, 1181, 1199, 1216, 1235, 1252, 1284, 1286, 1288, 1295, 1310, 1362, 1373, 1382, 1391, 1423, 1428, 1456, 1461, 1462, 1468, 1471, 1479, 1481, 1499, 1504, 1518, 1622, 1635, 1640, 1655, 1693, 1762, 1790, 3027, 3028, 3029, 3056, 3110, 3110, 3111, 3112, 3118, 3119, 3120, 3128, 3144, 3154, 3180, 3190, 3202, 3206, 3223, 3600, 3738
Zero-point energy: 9.529 eV
Entropy at 298.15 K (vibrations below 60 cm^-1 counted as 60): 753.7 J/(mol K)
Rotational constants (GHz): 0.395, 0.101, 0.096

CP(C)[C@H]1CC[C@H](CCO)C[C@@H]1CCc1ccnc2c1CCC2, C20H32NOP:

Vibrational wavenumbers, cm⁻¹: 12, 37, 47, 56, 64, 82, 96, 104, 125, 140, 155, 165, 166, 197, 202, 227, 234, 241, 262, 274, 278, 286, 300, 324, 342, 391, 396, 404, 429, 453, 459, 480, 497, 512, 556, 561, 582, 609, 617, 679, 681, 725, 736, 750, 800, 818, 821, 828, 842, 850, 867, 874, 880, 894, 907, 908, 912, 930, 940, 959, 976, 981, 986, 1003, 1012, 1022, 1025, 1047, 1060, 1069, 1086, 1099, 1111, 1119, 1129, 1134, 1155, 1160, 1188, 1205, 1211, 1220, 1234, 1237, 1248, 1256, 1269, 1279, 1285, 1295, 1303, 1311, 1313, 1320, 1328, 1330, 1334, 1345, 1347, 1356, 1360, 1369, 1374, 1387, 1394, 1395, 1405, 1412, 1433, 1460, 1464, 1474, 1475, 1477, 1478, 1481, 1484, 1484, 1487, 1491, 1495, 1498, 1508, 1513, 1526, 1619, 1639, 2971, 2985, 2994, 3004, 3012, 3022, 3024, 3025, 3029, 3029, 3031, 3032, 3035, 3037, 3044, 3054, 3060, 3072, 3073, 3082, 3085, 3086, 3111, 3116, 3117, 3118, 3120, 3120, 3120, 3165, 3183, 3782
Zero-point energy: 13.308 eV
Entropy at 298.15 K (vibrations below 60 cm^-1 counted as 60): 671.5 J/(mol K)
Rotational constants (GHz): 0.369, 0.174, 0.146

CP(C)[C@H]1CC[C@@H](CCO)C[C@@H]1CCc1ccnc2c1CCC2, C20H32NOP:

Vibrational wavenumbers, cm⁻¹: 22, 36, 53, 54, 71, 83, 90, 112, 128, 139, 158, 177, 182, 202, 205, 229, 234, 243, 258, 278, 286, 297, 306, 324, 346, 379, 411, 423, 424, 461, 466, 484, 493, 508, 530, 561, 585, 623, 670, 680, 697, 710, 725, 752, 786, 811, 827, 833, 844, 846, 868, 876, 883, 891, 908, 913, 921, 930, 936, 960, 965, 982, 985, 994, 1010, 1024, 1030, 1051, 1059, 1075, 1082, 1091, 1106, 1117, 1136, 1149, 1152, 1157, 1175, 1196, 1210, 1214, 1225, 1247, 1249, 1252, 1268, 1288, 1292, 1295, 1306, 1311, 1313, 1319, 1328, 1330, 1336, 1342, 1348, 1350, 1356, 1362, 1380, 1383, 1384, 1396, 1402, 1414, 1434, 1462, 1465, 1470, 1473, 1479, 1480, 1481, 1486, 1487, 1490, 1494, 1495, 1503, 1508, 1514, 1523, 1622, 1641, 2981, 2989, 2993, 2993, 3005, 3012, 3015, 3016, 3019, 3025, 3025, 3032, 3035, 3036, 3056, 3058, 3065, 3067, 3072, 3074, 3084, 3089, 3104, 3107, 3112, 3121, 3124, 3131, 3150, 3165, 3183, 3779
Zero-point energy: 13.315 eV
Entropy at 298.15 K (vibrations below 60 cm^-1 counted as 60): 667.1 J/(mol K)
Rotational constants (GHz): 0.349, 0.177, 0.156